# Enthalpies of isomers (calculated, isolated molecules, 298.15 K, machine-learned potential, ±0.2 kcal/mol)

## C8H14O4Si

isomer: relative enthalpy (kcal/mol)
C[Si](C)(C)[C@H]1COC(=O)[C@@H]1C(=O)O: 0.0
C[Si](C)(C)[C@H]1COC(=O)[C@H]1C(=O)O: 1.9

## C10H14S

C=C[C@H](CC)S/C=C\C#CC: 0.0
C=C[C@H](CC)S/C=C/C#CC: 1.0

## C8H10F2O3

C=C(CO/C=C/CC(=O)O)C(F)F: 0.0
C=C(CO/C=C\CC(=O)O)C(F)F: 0.1